## Calculated conformers (isolated molecules, atoms numbered as in the SMILES, hydrogens last, ±0.004 eV)

### COCCSSC[N+](=O)[O-]

conformer,shape,relative energy (eV)
1,C1-O2-C3-C4 -167°; O2-C3-C4-S5 -52°; C3-C4-S5-S6 -49°; C4-S5-S6-C7 98°; S5-S6-C7-N8 -102°,0.000
2,C1-O2-C3-C4 -179°; O2-C3-C4-S5 -63°; C3-C4-S5-S6 107°; C4-S5-S6-C7 -81°; S5-S6-C7-N8 95°,0.000
3,C1-O2-C3-C4 168°; O2-C3-C4-S5 -73°; C3-C4-S5-S6 99°; C4-S5-S6-C7 -84°; S5-S6-C7-N8 -63°,0.027
4,C1-O2-C3-C4 -175°; O2-C3-C4-S5 66°; C3-C4-S5-S6 63°; C4-S5-S6-C7 87°; S5-S6-C7-N8 -79°,0.043
5,C1-O2-C3-C4 -176°; O2-C3-C4-S5 -174°; C3-C4-S5-S6 -70°; C4-S5-S6-C7 103°; S5-S6-C7-N8 -81°,0.055

### O=C(O)N(c1cccnc1)c1ccccn1

conformer,shape,relative energy (eV)
1,O1-C2-O3-H17 -179°; O1-C2-N4-C5 2°; C2-N4-C5-C6 -75°; C2-N4-C11-C12 174°; hydrogen bond O3-H···N16 1.64 Å,0.000
2,O1-C2-O3-H17 0°; O1-C2-N4-C5 -176°; C2-N4-C5-C6 -106°; C2-N4-C11-C12 22°,0.154
3,O1-C2-O3-H17 -3°; O1-C2-N4-C5 -4°; C2-N4-C5-C6 -40°; C2-N4-C11-C12 121°,0.219
4,O1-C2-O3-H17 -3°; O1-C2-N4-C5 -3°; C2-N4-C5-C6 132°; C2-N4-C11-C12 123°,0.238